Reaction energies (calculated, gas phase, 298.15 K, from a machine-learned potential, ±0.03 eV)

reaction: heat of reaction (eV)
O=C1CC(CF)C(=O)O1 + ClCl (chlorine) → O=C1CC(Cl)(CF)C(=O)O1 + Cl (hydrogen chloride): -1.112
O=C1CC(CF)C(=O)O1 + C (methane) → CC1CC(=O)OC1=O + CF (fluoromethane): 0.190
O=C1CC(CF)C(=O)O1 + ClCl (chlorine) → O=C1OC(=O)C(CF)C1Cl + Cl (hydrogen chloride): -1.028
O=C1CC(CO)C(=O)O1 → O=CC1CC(=O)OC1=O + [H][H] (hydrogen): 0.875
O=C1CC(CO)C(=O)O1 + C (methane) → CC1CC(=O)OC1=O + CO (methanol): 0.272
O=C1CC(CO)C(=O)O1 + ClCl (chlorine) → O=C1CC(C(O)Cl)C(=O)O1 + Cl (hydrogen chloride): -1.456
O=C1CC(CO)C(=O)O1 → C=C1CC(=O)OC1=O + O (water): 0.370
O=C1CC(CO)C(=O)O1 + ClCl (chlorine) → O=C1CC(Cl)(CO)C(=O)O1 + Cl (hydrogen chloride): -1.110
O=C1CC(F)C(=O)O1 + ClCl (chlorine) → O=C1OC(=O)C(Cl)C1F + Cl (hydrogen chloride): -0.972
O=C1CC(F)C(=O)O1 + ClCl (chlorine) → O=C1CC(F)(Cl)C(=O)O1 + Cl (hydrogen chloride): -1.186